Calculated bond lengths and angles (isolated molecules, atoms numbered as in the SMILES, hydrogens last):

C=CCC[C@](N)(C#N)CN

bond	length (Å)
C1=C2	1.332
C2-C3	1.497
C3-C4	1.527
C4-C5	1.531
C5-N6	1.460
C5-C7	1.482
C7#N8	1.158
C5-C9	1.546
C9-N10	1.446
C1-H11	1.080
C1-H12	1.082
C2-H13	1.085
C3-H14	1.093
C3-H15	1.092
C4-H16	1.093
C4-H17	1.091
N6-H18	1.013
N6-H19	1.012
C9-H20	1.089
C9-H21	1.092
N10-H22	1.010
N10-H23	1.012

angle	value (degrees)
C1-C2-C3	124.2
C2-C3-C4	111.3
C3-C4-C5	114.7
C4-C5-N6	108.1
C4-C5-C7	108.9
C4-C5-C9	113.0
N6-C5-C7	111.7
N6-C5-C9	107.6
C7-C5-C9	107.6
C5-C7-N8	178.9
C5-C9-N10	115.0

FCO[SiH2][SiH3]

bond	length (Å)
F1-C2	1.385
C2-O3	1.372
O3-Si4	1.662
Si4-Si5	2.330
C2-H6	1.086
C2-H7	1.092
Si4-H8	1.472
Si4-H9	1.482
Si5-H10	1.479
Si5-H11	1.475
Si5-H12	1.476

angle	value (degrees)
F1-C2-O3	110.1
C2-O3-Si4	122.6
O3-Si4-Si5	112.6

CC(=O)N[C@H]1CC[C@H]2[C@H](C1)[C@@H](C=O)CC[C@@H]2C(C)=O

bond	length (Å)
C1-C2	1.509
C2=O3	1.220
C2-N4	1.359
N4-C5	1.450
C5-C6	1.519
C6-C7	1.524
C7-C8	1.528
C8-C9	1.532
C9-C10	1.526
C9-C11	1.530
C11-C12	1.505
C12=O13	1.207
C11-C14	1.532
C14-C15	1.522
C15-C16	1.535
C16-C17	1.520
C17-C18	1.505
C17=O19	1.212
C10-C5	1.525
C16-C8	1.527
C1-H20	1.087
C1-H21	1.088
C1-H22	1.088
N4-H23	1.004
C5-H24	1.092
C6-H25	1.091
C6-H26	1.096
C7-H27	1.091
C7-H28	1.096
C8-H29	1.096
C9-H30	1.100
C10-H31	1.092
C10-H32	1.096
C11-H33	1.093
C12-H34	1.109
C14-H35	1.095
C14-H36	1.091
C15-H37	1.093
C15-H38	1.092
C16-H39	1.096
C18-H40	1.090
C18-H41	1.092
C18-H42	1.085

angle	value (degrees)
C1-C2-O3	122.0
C1-C2-N4	116.0
O3-C2-N4	122.0
C2-N4-C5	121.4
N4-C5-C6	110.4
N4-C5-C10	111.7
C6-C5-C10	110.7
C5-C6-C7	110.6
C6-C7-C8	112.0
C7-C8-C9	110.3
C7-C8-C16	111.5
C9-C8-C16	111.0
C8-C9-C10	110.5
C8-C9-C11	111.4

CC(=O)N[C@H]1CC[C@H]2[C@@H](C1)[C@H](C=O)CC[C@@H]2C(C)=O

bond	length (Å)
C1-C2	1.509
C2=O3	1.220
C2-N4	1.357
N4-C5	1.451
C5-C6	1.525
C6-C7	1.524
C7-C8	1.531
C8-C9	1.539
C9-C10	1.532
C9-C11	1.530
C11-C12	1.507
C12=O13	1.208
C11-C14	1.539
C14-C15	1.524
C15-C16	1.526
C16-C17	1.525
C17-C18	1.510
C17=O19	1.212
C10-C5	1.522
C16-C8	1.537
C1-H20	1.087
C1-H21	1.088
C1-H22	1.087
N4-H23	1.004
C5-H24	1.092
C6-H25	1.095
C6-H26	1.090
C7-H27	1.092
C7-H28	1.093
C8-H29	1.095
C9-H30	1.095
C10-H31	1.097
C10-H32	1.089
C11-H33	1.096
C12-H34	1.106
C14-H35	1.092
C14-H36	1.091
C15-H37	1.092
C15-H38	1.089
C16-H39	1.098
C18-H40	1.091
C18-H41	1.089
C18-H42	1.086

angle	value (degrees)
C1-C2-O3	122.0
C1-C2-N4	115.9
O3-C2-N4	122.1
C2-N4-C5	121.7
N4-C5-C6	111.8
N4-C5-C10	109.5
C6-C5-C10	110.8
C5-C6-C7	110.6
C6-C7-C8	111.3
C7-C8-C9	111.6
C7-C8-C16	111.8
C9-C8-C16	111.5
C8-C9-C10	109.7
C8-C9-C11	111.3

C[C@H]1Oc2nnsc2O1

bond	length (Å)
C1-C2	1.492
C2-O3	1.437
O3-C4	1.364
C4:N5	1.332
N5:N6	1.303
N6:S7	1.715
S7:C8	1.678
C8-O9	1.352
O9-C2	1.463
C8:C4	1.362
C1-H10	1.087
C1-H11	1.087
C1-H12	1.087
C2-H13	1.094

angle	value (degrees)
C1-C2-O3	111.1
C1-C2-O9	110.3
O3-C2-O9	107.1
C2-O3-C4	102.6
O3-C4-N5	131.9
O3-C4-C8	110.6
N5-C4-C8	117.3
C4-N5-N6	111.2
N5-N6-S7	112.4
N6-S7-C8	91.3
S7-C8-O9	140.9
S7-C8-C4	107.8
O9-C8-C4	111.3
C8-O9-C2	102.1

OCCCOCOCC(F)F

bond	length (Å)
O1-C2	1.420
C2-C3	1.520
C3-C4	1.513
C4-O5	1.433
O5-C6	1.399
C6-O7	1.397
O7-C8	1.409
C8-C9	1.515
C9-F10	1.360
C9-F11	1.358
O1-H12	0.962
C2-H13	1.088
C2-H14	1.096
C3-H15	1.091
C3-H16	1.092
C4-H17	1.092
C4-H18	1.094
C6-H19	1.092
C6-H20	1.091
C8-H21	1.094
C8-H22	1.088
C9-H23	1.087

angle	value (degrees)
O1-C2-C3	112.7
C2-C3-C4	113.0
C3-C4-O5	108.6
C4-O5-C6	113.1
O5-C6-O7	113.7
C6-O7-C8	115.2
O7-C8-C9	113.8
C8-C9-F10	107.3
C8-C9-F11	109.8
F10-C9-F11	107.5